Calculated positions (Å) and forces (eV/Å, ±0.009), a distorted molecule. Atoms in the order of the SMILES, hydrogens last

C[S@@](=O)[C@@H]1C=CCC[C@H]1C(=O)O

Energy above the relaxed shape: 6.597 eV

atom	x (Å)	y (Å)	z (Å)	Fx (eV/Å)	Fy (eV/Å)	Fz (eV/Å)
C1	-0.398	-2.018	1.084	-18.564	-5.970	5.311
S2	-1.367	-0.704	1.621	-2.721	-0.156	-3.391
O3	-0.827	-0.059	2.795	1.711	1.475	1.732
C4	-0.973	0.324	0.129	1.165	0.587	1.735
C5	-1.350	-0.290	-1.137	-3.374	-0.521	1.174
C6	-0.456	-0.733	-1.976	-9.769	-1.789	-1.382
C7	0.782	-0.541	-1.844	11.964	6.346	0.718
C8	1.116	0.926	-1.186	2.119	-4.008	2.242
C9	0.474	0.763	0.262	1.642	3.725	-1.130
C10	0.717	2.193	0.931	-2.322	6.057	-1.637
O11	0.981	3.226	0.219	0.028	-4.243	2.146
O12	0.260	2.523	2.229	-0.448	-6.410	-1.703
H13	-1.002	-2.591	0.357	0.772	0.699	-0.126
H14	0.441	-1.923	1.004	16.692	1.706	-1.699
H15	-0.786	-2.730	2.110	2.081	1.430	-2.607
H16	-1.471	1.201	0.359	-1.893	1.713	0.038
H17	-2.447	-0.516	-1.228	1.225	0.324	-0.224
H18	-0.724	-1.249	-2.823	-1.372	-1.195	-1.773
H19	1.364	-1.288	-1.457	1.250	-2.052	2.236
H20	1.369	-0.481	-2.719	0.039	0.163	-2.016
H21	2.264	1.021	-1.094	-1.827	-0.092	-0.045
H22	0.785	1.755	-1.773	-0.743	0.246	-0.076
H23	1.002	0.225	0.997	1.159	-1.784	0.066
H24	-0.148	1.466	2.458	1.186	3.753	0.413

Bond to hydrogen, length, relaxed length, force on H away from its neighbour:
C1–H13 1.105 1.086 -0.701
C1–H14 0.848 1.087 16.863
C1–H15 1.308 1.088 -3.441
C4–H16 1.034 1.095 2.372
C5–H17 1.124 1.082 -1.243
C6–H18 1.027 1.083 2.420
C7–H19 1.023 1.095 3.055
C7–H20 1.055 1.090 1.702
C8–H21 1.156 1.089 -1.826
C8–H22 1.068 1.089 0.463
C9–H23 1.053 1.094 1.539
O12–H24 1.156 0.985 -3.769